## Tautomers, computed (gas phase, 298.15 K, machine-learned potential, ±0.02 eV)

| tautomer A | tautomer B | ΔH (A to B) (eV) | ΔG (A to B) (eV) | B at equilibrium (%) |
| --- | --- | --- | --- | --- |
| COC(=O)c1cccc(OC(C)=O)n1 | C=C(O)Oc1cccc(C(=O)OC)n1 | 0.899 | 0.936 | <1 |
| COc1cccc(C(C)=O)n1 | C=C(O)c1cccc(OC)n1 | 0.383 | 0.415 | <1 |
| COc1cccc(C(C)C)n1 | COC1=CC=CC(=C(C)C)N1 | 1.166 | 1.114 | <1 |